Conformers, computed (isolated molecules, atoms numbered as in the SMILES, hydrogens last, machine-learned potential, ±0.1 kcal/mol)

O=C(c1cn[nH]c1)c1nnc2c(n1)[C@@H]1[C@@H]2NC[C@@H]1/C=N\O:

conformer: shape | relative energy (kcal/mol)
- 1: O1-C2-C3-C4 3°; O1-C2-C8-N9 160°; C17-C18-C19-N20 -176°; C19-N20-O21-H32 175° | 0.00
- 2: O1-C2-C3-C4 2°; O1-C2-C8-N9 162°; C17-C18-C19-N20 68°; C19-N20-O21-H32 179° | 0.63
- 3: O1-C2-C3-C4 -2°; O1-C2-C8-N9 -170°; C17-C18-C19-N20 69°; C19-N20-O21-H32 178° | 0.72
- 4: O1-C2-C3-C4 179°; O1-C2-C8-N9 153°; C17-C18-C19-N20 -176°; C19-N20-O21-H32 174° | 0.78
- 5: O1-C2-C3-C4 2°; O1-C2-C8-N9 161°; C17-C18-C19-N20 -175°; C19-N20-O21-H32 174° | 1.07

O=C(c1cn[nH]n1)[C@@H]1CC[C@@H](C(F)F)CCO1:

- 1: O1-C2-C3-C4 9°; O1-C2-C8-C9 6°; C10-C11-C12-F13 -176° | 0.00
- 2: O1-C2-C3-C4 9°; O1-C2-C8-C9 11°; C10-C11-C12-F13 -61° | 1.49
- 3: O1-C2-C3-C4 -3°; O1-C2-C8-C9 101°; C10-C11-C12-F13 -62° | 2.11
- 4: O1-C2-C3-C4 -9°; O1-C2-C8-C9 -109°; C10-C11-C12-F13 -176° | 2.11
- 5: O1-C2-C3-C4 -11°; O1-C2-C8-C9 -103°; C10-C11-C12-F13 -62° | 2.44

O=C(c1cn[nH]n1)N(/C=N/O)[C@@]1(Br)CCSc2cccc(S)c21:

- 1: O1-C2-C3-C4 26°; O1-C2-N8-C9 -156°; C2-N8-C9-N10 53°; C9-N10-O11-H27 -178°; C2-N8-C12-Br13 171° | 0.00
- 2: O1-C2-C3-C4 -17°; O1-C2-N8-C9 148°; C2-N8-C9-N10 -53°; C9-N10-O11-H27 179°; C2-N8-C12-Br13 -52° | 0.09
- 3: O1-C2-C3-C4 46°; O1-C2-N8-C9 9°; C2-N8-C9-N10 105°; C9-N10-O11-H27 178°; C2-N8-C12-Br13 153° | 1.35

O=C(c1cn[nH]n1)N(/C=N\O)[C@@]1(Br)CCSc2cccc(S)c21:

- 1: O1-C2-C3-C4 18°; O1-C2-N8-C9 -151°; C2-N8-C9-N10 51°; C9-N10-O11-H27 -178°; C2-N8-C12-Br13 168° | 0.00
- 2: O1-C2-C3-C4 30°; O1-C2-N8-C9 -156°; C2-N8-C9-N10 52°; C9-N10-O11-H27 180°; C2-N8-C12-Br13 171° | 2.20
- 3: O1-C2-C3-C4 -20°; O1-C2-N8-C9 149°; C2-N8-C9-N10 -50°; C9-N10-O11-H27 179°; C2-N8-C12-Br13 -51° | 2.59
- 4: O1-C2-C3-C4 22°; O1-C2-N8-C9 -145°; C2-N8-C9-N10 48°; C9-N10-O11-H27 -180°; C2-N8-C12-Br13 149° | 2.59

O=C(c1cnc(C(F)F)nn1)N(/C=C/c1nncs1)C1CC1:

- 1: O1-C2-C3-C4 -37°; N5-C6-C7-F8 -61°; O1-C2-N12-C13 -13°; C2-N12-C13-C14 -175°; C13-C14-C15-N16 176° | 0.00
- 2: O1-C2-C3-C4 -35°; N5-C6-C7-F8 58°; O1-C2-N12-C13 -13°; C2-N12-C13-C14 -173°; C13-C14-C15-N16 6° | 1.23
- 3: O1-C2-C3-C4 -34°; N5-C6-C7-F8 125°; O1-C2-N12-C13 -14°; C2-N12-C13-C14 -174°; C13-C14-C15-N16 2° | 2.08
- 4: O1-C2-C3-C4 36°; N5-C6-C7-F8 58°; O1-C2-N12-C13 -158°; C2-N12-C13-C14 166°; C13-C14-C15-N16 1° | 2.38
- 5: O1-C2-C3-C4 -31°; N5-C6-C7-F8 -119°; O1-C2-N12-C13 160°; C2-N12-C13-C14 -164°; C13-C14-C15-N16 -178° | 2.80

O=C(c1cnc([C@@H](O)[N+](=O)[O-])cn1)[C@@]12CCN[C@@H]1[C@@H]1NCC[C@@H]12:

- 1: O1-C2-C3-C4 -6°; N5-C6-C7-O8 -18°; C6-C7-O8-H26 27°; C6-C7-N9-O10 79°; O1-C2-C14-C15 123°; hydrogen bond O8-H···N5 2.08 Å | 0.00
- 2: O1-C2-C3-C4 -2°; N5-C6-C7-O8 -20°; C6-C7-O8-H26 27°; C6-C7-N9-O10 -99°; O1-C2-C14-C15 -104°; hydrogen bond O8-H···N5 2.08 Å; hydrogen bond N20-H···N17 2.21 Å | 0.45
- 3: O1-C2-C3-C4 0°; N5-C6-C7-O8 -19°; C6-C7-O8-H26 27°; C6-C7-N9-O10 80°; O1-C2-C14-C15 -103°; hydrogen bond O8-H···N5 2.07 Å; hydrogen bond N17-H···N20 2.22 Å | 0.63
- 4: O1-C2-C3-C4 11°; N5-C6-C7-O8 -22°; C6-C7-O8-H26 29°; C6-C7-N9-O10 79°; O1-C2-C14-C15 5°; hydrogen bond O8-H···N5 2.10 Å; hydrogen bond N20-H···N17 2.20 Å | 2.41